**Reaction thermochemistry, computed (isolated molecules, 298.15 K, ±0.7 kcal/mol)**

{"reaction": "CC(=O)CS(=O)(=O)NCC1CC1 + NO (hydroxylamine) → CC(CS(=O)(=O)NCC1CC1)=NO + O (water)", "reaction_enthalpy_kcal_per_mol": -9.7, "delta_g_kcal_per_mol": -7.4}
{"reaction": "CC1CC(N)CO1 + ClCl (chlorine) → CC1CC(N)C(Cl)O1 + Cl (hydrogen chloride)", "reaction_enthalpy_kcal_per_mol": -35.8, "delta_g_kcal_per_mol": -35.3}
{"reaction": "CC(C)(C)CNC(=O)CS(C)(=O)=O + C (methane) → CC(=O)NCC(C)(C)C + CS(C)(=O)=O (dimethyl sulfone)", "reaction_enthalpy_kcal_per_mol": 4.0, "delta_g_kcal_per_mol": 0.7}
{"reaction": "CC(C)(C)[SiH2]CS(C)(=O)=O + ClCl (chlorine) → CC(C)(CCl)[SiH2]CS(C)(=O)=O + Cl (hydrogen chloride)", "reaction_enthalpy_kcal_per_mol": -30.6, "delta_g_kcal_per_mol": -29.7}
{"reaction": "Nc1ccc(CS(N)(=O)=O)cc1 + O[N+](=O)[O-] (nitric acid) → Nc1ccc(CS(N)(=O)=O)c([N+](=O)[O-])c1 + O (water)", "reaction_enthalpy_kcal_per_mol": -28.4, "delta_g_kcal_per_mol": -26.4}
{"reaction": "C=Cc1ccc2ccc([N+](=O)[O-])cc2n1 + Br (hydrogen bromide) → CC(Br)c1ccc2ccc([N+](=O)[O-])cc2n1", "reaction_enthalpy_kcal_per_mol": -16.4, "delta_g_kcal_per_mol": -5.3}
{"reaction": "CNC1(S)CC1CO → CNC1(S)CC1C=O + [H][H] (hydrogen)", "reaction_enthalpy_kcal_per_mol": 17.2, "delta_g_kcal_per_mol": 7.8}
{"reaction": "C=Cc1c[nH]c2cc(CO)ccc12 + C=CC=C (1,3-butadiene) → OCc1ccc2c(C3CC=CCC3)c[nH]c2c1", "reaction_enthalpy_kcal_per_mol": -37.0, "delta_g_kcal_per_mol": -22.2}
{"reaction": "NCC(CCl)CC(=O)O → C=C(CN)CC(=O)O + Cl (hydrogen chloride)", "reaction_enthalpy_kcal_per_mol": 14.2, "delta_g_kcal_per_mol": 4.1}
{"reaction": "BrCOc1cnncn1 + N (ammonia) → NCOc1cnncn1 + Br (hydrogen bromide)", "reaction_enthalpy_kcal_per_mol": -4.6, "delta_g_kcal_per_mol": -3.7}